**Enthalpies of isomers of C16H29N5S, computed (isolated molecules, 298.15 K, ±0.9 kcal/mol)**

| isomer | relative enthalpy (kcal/mol) |
| --- | --- |
| NN[C@]12CSN[C@H]1NCC[C@H]2N[C@H]1CC[C@@]23CCC[C@@H]2C[C@H]13 | 34.8 |
| CN(C)[C@]12CCCCC[C@@]1(N(C)c1ncsc1N)NCCC2 | 0.0 |